Computed acidities of NC(=O)c1nc(C(F)(F)F)c[nH]1 (gas phase, 298.15 K, from a machine-learned potential, ±2 kJ/mol)

ion formed                      atom  deprotonation enthalpy (kJ/mol)
NC(=O)c1nc(C(F)(F)F)c[n-]1      N     1385.4
[NH-]C(=O)c1nc(C(F)(F)F)c[nH]1  N     1460.2